## Calculated conformers (gas phase, atoms numbered as in the SMILES, hydrogens last, machine-learned potential, ±0.1 kcal/mol)

### O[C@H]([C@H](O)CF)[C@@H]1CO1

| conformer | shape | energy above the lowest (kcal/mol) |
| --- | --- | --- |
| 1 | H10-O1-C2-C3 162°; O1-C2-C3-O4 179°; C2-C3-O4-H13 -172°; C2-C3-C5-F6 176°; O1-C2-C7-C8 34°; hydrogen bond O1-H···O9 2.16 Å | 0.00 |
| 2 | H10-O1-C2-C3 173°; O1-C2-C3-O4 56°; C2-C3-O4-H13 -41°; C2-C3-C5-F6 -72°; O1-C2-C7-C8 28°; hydrogen bond O1-H···O9 2.24 Å; hydrogen bond O4-H···O1 2.17 Å | 0.87 |
| 3 | H10-O1-C2-C3 42°; O1-C2-C3-O4 -56°; C2-C3-O4-H13 179°; C2-C3-C5-F6 -179°; O1-C2-C7-C8 -89°; hydrogen bond O1-H···O4 2.16 Å | 0.98 |
| 4 | H10-O1-C2-C3 -47°; O1-C2-C3-O4 57°; C2-C3-O4-H13 -170°; C2-C3-C5-F6 172°; O1-C2-C7-C8 -105°; hydrogen bond O1-H···O4 2.22 Å | 1.66 |
| 5 | H10-O1-C2-C3 61°; O1-C2-C3-O4 49°; C2-C3-O4-H13 -35°; C2-C3-C5-F6 50°; O1-C2-C7-C8 -102°; hydrogen bond O4-H···O1 2.16 Å | 1.87 |

### O[C@H]([C@H]1CO1)[C@H](O)CF

| conformer | shape | energy above the lowest (kcal/mol) |
| --- | --- | --- |
| 1 | H10-O1-C2-C3 -39°; O1-C2-C3-C4 -34°; O1-C2-C6-O7 49°; C2-C6-O7-H16 -41°; C2-C6-C8-F9 -64°; hydrogen bond O1-H···O5 2.16 Å; hydrogen bond O7-H···O1 2.13 Å | 0.00 |
| 2 | H10-O1-C2-C3 165°; O1-C2-C3-C4 93°; O1-C2-C6-O7 -55°; C2-C6-O7-H16 -177°; C2-C6-C8-F9 176°; hydrogen bond O1-H···O7 2.16 Å | 0.61 |
| 3 | H10-O1-C2-C3 80°; O1-C2-C3-C4 93°; O1-C2-C6-O7 53°; C2-C6-O7-H16 -169°; C2-C6-C8-F9 174°; hydrogen bond O1-H···O7 2.17 Å | 0.90 |
| 4 | H10-O1-C2-C3 -47°; O1-C2-C3-C4 -28°; O1-C2-C6-O7 -178°; C2-C6-O7-H16 -178°; C2-C6-C8-F9 -179°; hydrogen bond O1-H···O5 2.24 Å | 1.03 |
| 5 | H10-O1-C2-C3 158°; O1-C2-C3-C4 93°; O1-C2-C6-O7 -48°; C2-C6-O7-H16 -83°; C2-C6-C8-F9 68°; hydrogen bond O1-H···O7 2.13 Å | 1.15 |